Reaction thermochemistry, calculated (gas phase, 298.15 K, from a machine-learned potential, ±0.6 kcal/mol)

reaction: type | heat of reaction (kcal/mol)
- C=C(C(F)F)C1CC1 + hydrogen bromide, Br = FC(F)C(CBr)C1CC1: addition of hydrogen bromide to the C=C bond | -16.7
- C=C(C(F)F)C1CC1 + chlorine, ClCl = C=C(C(F)F)C1(Cl)CC1 + hydrogen chloride, Cl: chlorination of a saturated carbon | -27.9
- C=C(C(F)F)C1CC1 + 1,3-butadiene, C=CC=C = FC(F)C1(C2CC2)CC=CCC1: Diels-Alder reaction with 1,3-butadiene | -39.6
- C=C(C(F)F)C1CC1 + hydrogen, [H][H] = C=C(C(C)C)C(F)F: opening of the three-membered ring with hydrogen | -36.6
- C=C(C(F)F)C1CC1 + hydrogen chloride, Cl = CC(Cl)(C(F)F)C1CC1: addition of hydrogen chloride to the C=C bond | -16.4
- C=C(C(F)F)C1CC1 + water, O = CC(O)(C(F)F)C1CC1: addition of water to the C=C bond | -15.3
- C=C(C(F)F)C1CC1 + methane, C = C=CC(F)F + methylcyclopropane, CC1CC1: exchange of groups with methane | 6.1
- C=C(C(F)F)C1CC1 + water, O = OCC(C(F)F)C1CC1: addition of water to the C=C bond | -8.9
- CCCNS(=O)(=O)CF + methane, C = propane, CCC + CNS(=O)(=O)CF: exchange of groups with methane | 4.8
- CCCNS(=O)(=O)CF + chlorine, ClCl = CCC(Cl)NS(=O)(=O)CF + hydrogen chloride, Cl: chlorination of a saturated carbon | -32.7
- CCCNS(=O)(=O)CF + chlorine, ClCl = O=S(=O)(CF)NCCCCl + hydrogen chloride, Cl: chlorination of a saturated carbon | -29.1
- COCCC(=O)OO + chlorine, ClCl = COCC(Cl)C(=O)OO + hydrogen chloride, Cl: chlorination of a saturated carbon | -23.3
- COCCC(=O)OO + hydrogen, [H][H] = COCCC(=O)O + water, O: reduction of the hydroperoxide with hydrogen | -77.9
- COCCC(=O)OO + methane, C = CCCOC + performic acid, O=COO: exchange of groups with methane | 10.6
- COCCC(=O)OO + dimethyl sulfide, CSC = COCCC(=O)O + dimethyl sulfoxide, CS(C)=O: oxidation of dimethyl sulfide by the hydroperoxide | -47.4
- COCCC(=O)OO + methane, C = peracetic acid, CC(=O)OO + CCOC: exchange of groups with methane | 2.0
- COCCC(=O)OO + chlorine, ClCl = COC(Cl)CC(=O)OO + hydrogen chloride, Cl: chlorination of a saturated carbon | -33.3
- CC(=O)N(C)CC=O + hydrogen, [H][H] = CC(=O)N(C)CCO: hydrogenation of the C=O bond | -19.2
- CC(=O)N(C)CC=O + water, O = acetic acid, CC(=O)O + CNCC=O: hydrolysis of the C(=O)-N bond | 5.3
- CC(=O)N(C)CC=O + hydrogen cyanide, C#N = CC(=O)N(C)CC(O)C#N: addition of hydrogen cyanide to the carbonyl group | -17.2
- CC(=O)N(C)CC=O + methylamine, CN = CN=CCN(C)C(C)=O + water, O: imine formation with methylamine | -4.8
- CC(=O)N(C)CC=O + methane, C = formaldehyde, C=O + CCN(C)C(C)=O: exchange of groups with methane | 10.1
- CC(=O)N(C)CC=O + methanol, CO = COC(O)CN(C)C(C)=O: addition of methanol to the carbonyl group | -15.3
- CC(=O)N(C)CC=O + hydroxylamine, NO = CC(=O)N(C)CC=NO + water, O: oxime formation | -12.7
- CC(=O)N(C)CC=O + chlorine, ClCl = CC(=O)N(CCl)CC=O + hydrogen chloride, Cl: chlorination of a saturated carbon | -30.8
- COC=COP(=O)(O)O + water, O = COC=CO + phosphoric acid, O=P(O)(O)O: hydrolysis of the phosphate | 0.2
- COC=COP(=O)(O)O + hydrogen, [H][H] = COCCOP(=O)(O)O: hydrogenation of the C=C bond | -30.6
- COC=COP(=O)(O)O + water, O = COCC(O)OP(=O)(O)O: addition of water to the C=C bond | -17.0
- COC=COP(=O)(O)O + hydrogen chloride, Cl = COC(Cl)COP(=O)(O)O: addition of hydrogen chloride to the C=C bond | -17.4
- COC=COP(=O)(O)O + 1,3-butadiene, C=CC=C = COC1CC=CCC1OP(=O)(O)O: Diels-Alder reaction with 1,3-butadiene | -43.6
- COC=COP(=O)(O)O + hydrogen bromide, Br = COC(Br)COP(=O)(O)O: addition of hydrogen bromide to the C=C bond | -19.1
- COC=COP(=O)(O)O + water, O = COC(O)COP(=O)(O)O: addition of water to the C=C bond | -20.1
- COC=COP(=O)(O)O + bromine, BrBr = COC(Br)C(Br)OP(=O)(O)O: addition of bromine to the C=C bond | -26.6
- NNC1CNCS1 + chlorine, ClCl = NNC1SCNC1Cl + hydrogen chloride, Cl: chlorination of a saturated carbon | -30.9
- NNC1CNCS1 + hydrogen peroxide, OO = NNC1CNCS1=O + water, O: oxidation of the sulfur atom with hydrogen peroxide | -52.8
- NNC1CNCS1 + chlorine, ClCl = NNC1CNC(Cl)S1 + hydrogen chloride, Cl: chlorination of a saturated carbon | -32.5